Conformers, computed (gas phase, atoms numbered as in the SMILES, hydrogens last, ±0.1 kcal/mol)

**O=[N+]([O-])c1ccc(COCOCF)cc1**

conformer: shape | relative energy (kcal/mol)
1: O1-N2-C4-C5 -179°; C6-C7-C8-O9 49°; C7-C8-O9-C10 70°; C8-O9-C10-O11 68°; O9-C10-O11-C12 72° | 0.00
2: O1-N2-C4-C5 -1°; C6-C7-C8-O9 121°; C7-C8-O9-C10 174°; C8-O9-C10-O11 -67°; O9-C10-O11-C12 -62° | 0.24
3: O1-N2-C4-C5 0°; C6-C7-C8-O9 54°; C7-C8-O9-C10 66°; C8-O9-C10-O11 63°; O9-C10-O11-C12 62° | 0.37
4: O1-N2-C4-C5 -1°; C6-C7-C8-O9 114°; C7-C8-O9-C10 -96°; C8-O9-C10-O11 62°; O9-C10-O11-C12 69° | 0.49

**OB(O)COCOC[SiH3]**

1: H10-O1-B2-O3 -180°; O1-B2-O3-H11 0°; O1-B2-C4-O5 1°; B2-C4-O5-C6 180°; C4-O5-C6-O7 -65°; hydrogen bond O1-H···O5 2.16 Å | 0.00
2: H10-O1-B2-O3 -2°; O1-B2-O3-H11 178°; O1-B2-C4-O5 171°; B2-C4-O5-C6 -90°; C4-O5-C6-O7 -69°; hydrogen bond O3-H···O5 2.23 Å | 2.13
3: H10-O1-B2-O3 179°; O1-B2-O3-H11 -1°; O1-B2-C4-O5 -3°; B2-C4-O5-C6 178°; C4-O5-C6-O7 175°; hydrogen bond O1-H···O5 2.16 Å | 2.49
4: H10-O1-B2-O3 177°; O1-B2-O3-H11 179°; O1-B2-C4-O5 159°; B2-C4-O5-C6 -96°; C4-O5-C6-O7 62°; hydrogen bond O3-H···O5 2.29 Å | 4.72

**OB(O)COCOCc1ccccc1**

1: H15-O1-B2-O3 177°; O1-B2-O3-H16 -1°; O1-B2-C4-O5 -9°; B2-C4-O5-C6 166°; C4-O5-C6-O7 -71°; hydrogen bond O1-H···O5 2.22 Å | 0.00
2: H15-O1-B2-O3 -1°; O1-B2-O3-H16 174°; O1-B2-C4-O5 157°; B2-C4-O5-C6 93°; C4-O5-C6-O7 -77°; hydrogen bond O3-H···O7 1.87 Å | 1.81
3: H15-O1-B2-O3 -180°; O1-B2-O3-H16 0°; O1-B2-C4-O5 0°; B2-C4-O5-C6 177°; C4-O5-C6-O7 67°; hydrogen bond O1-H···O5 2.16 Å | 2.97
4: H15-O1-B2-O3 180°; O1-B2-O3-H16 180°; O1-B2-C4-O5 179°; B2-C4-O5-C6 -180°; C4-O5-C6-O7 63°; hydrogen bond O3-H···O5 2.15 Å | 3.51
5: H15-O1-B2-O3 2°; O1-B2-O3-H16 2°; O1-B2-C4-O5 19°; B2-C4-O5-C6 -166°; C4-O5-C6-O7 66° | 8.23

**OCCCOCOCF**

1: H10-O1-C2-C3 75°; O1-C2-C3-C4 -57°; C2-C3-C4-O5 -60°; C3-C4-O5-C6 130°; C4-O5-C6-O7 -74°; hydrogen bond O1-H···O7 2.07 Å | 0.00
2: H10-O1-C2-C3 47°; O1-C2-C3-C4 -74°; C2-C3-C4-O5 59°; C3-C4-O5-C6 179°; C4-O5-C6-O7 -66°; hydrogen bond O1-H···O5 2.03 Å | 0.51
3: H10-O1-C2-C3 -50°; O1-C2-C3-C4 73°; C2-C3-C4-O5 -59°; C3-C4-O5-C6 -179°; C4-O5-C6-O7 175°; hydrogen bond O1-H···O5 2.03 Å | 2.11
4: H10-O1-C2-C3 79°; O1-C2-C3-C4 -63°; C2-C3-C4-O5 -63°; C3-C4-O5-C6 173°; C4-O5-C6-O7 -97° | 2.19
5: H10-O1-C2-C3 73°; O1-C2-C3-C4 -49°; C2-C3-C4-O5 -43°; C3-C4-O5-C6 -73°; C4-O5-C6-O7 -65° | 2.67

**OCCCOCOCO**

1: H10-O1-C2-C3 7°; O1-C2-C3-C4 -58°; C2-C3-C4-O5 72°; C3-C4-O5-C6 -155°; C4-O5-C6-O7 112°; hydrogen bond O1-H···O5 1.95 Å; hydrogen bond O9-H···O1 1.93 Å | 0.00
2: H10-O1-C2-C3 -57°; O1-C2-C3-C4 56°; C2-C3-C4-O5 55°; C3-C4-O5-C6 -132°; C4-O5-C6-O7 71°; hydrogen bond O1-H···O7 2.02 Å; hydrogen bond O9-H···O1 2.06 Å | 0.29
3: H10-O1-C2-C3 -66°; O1-C2-C3-C4 -57°; C2-C3-C4-O5 -61°; C3-C4-O5-C6 172°; C4-O5-C6-O7 -65° | 1.33
4: H10-O1-C2-C3 -46°; O1-C2-C3-C4 73°; C2-C3-C4-O5 -59°; C3-C4-O5-C6 -178°; C4-O5-C6-O7 67°; hydrogen bond O1-H···O5 2.00 Å | 1.85
5: H10-O1-C2-C3 175°; O1-C2-C3-C4 174°; C2-C3-C4-O5 62°; C3-C4-O5-C6 180°; C4-O5-C6-O7 69° | 2.02

**OCCCOCOCS**

1: H10-O1-C2-C3 41°; O1-C2-C3-C4 -74°; C2-C3-C4-O5 60°; C3-C4-O5-C6 -173°; C4-O5-C6-O7 68°; hydrogen bond O1-H···O5 1.98 Å | 0.00
2: H10-O1-C2-C3 176°; O1-C2-C3-C4 58°; C2-C3-C4-O5 60°; C3-C4-O5-C6 -176°; C4-O5-C6-O7 66° | 0.91
3: H10-O1-C2-C3 -174°; O1-C2-C3-C4 62°; C2-C3-C4-O5 62°; C3-C4-O5-C6 -175°; C4-O5-C6-O7 -69° | 1.61
4: H10-O1-C2-C3 69°; O1-C2-C3-C4 179°; C2-C3-C4-O5 64°; C3-C4-O5-C6 88°; C4-O5-C6-O7 71° | 3.41
5: H10-O1-C2-C3 47°; O1-C2-C3-C4 52°; C2-C3-C4-O5 -113°; C3-C4-O5-C6 79°; C4-O5-C6-O7 -80°; hydrogen bond O1-H···O7 1.96 Å | 4.71